# Geometry (calculated, isolated molecules, Å, at the energy minimum)

40
C16H17ClN2O2S2
H 3.2668 -1.3775 1.1501
C 0.4850 -2.4863 2.2315
C 2.0871 2.4644 -0.9512
H -2.6996 -1.3966 2.6392
H 2.3516 0.8325 1.2693
C 2.8116 1.5001 -1.8797
C 2.9825 -1.5616 0.1139
N -1.4125 1.6489 -0.3000
C -0.2198 1.3876 -0.9144
H 3.6478 2.0071 -2.3546
H 2.8130 2.9007 -0.2675
H 1.3653 -2.7554 2.7996
C 2.3204 -0.3397 -0.5069
O 3.3527 0.4322 -1.1211
N -4.4241 0.0769 -2.0668
H -2.6635 -1.5952 0.1712
C -0.6246 -2.2567 0.0998
H -0.6824 -1.9750 3.9546
C 1.0054 1.7862 -0.1183
H 0.6965 2.4792 0.6670
H 3.8862 -1.7875 -0.4514
C -3.8465 1.3154 -0.1864
C -1.7823 -1.8378 0.7499
C -0.6661 -2.0494 2.8761
C 1.6104 0.5262 0.5271
H 2.1251 1.1298 -2.6424
H 0.8339 -0.0390 1.0429
O -0.1883 0.8078 -1.9849
C 0.5149 -2.5767 0.8386
S 1.9957 -3.0802 0.0024
H -4.0238 1.8370 0.7414
H -0.5972 -2.3241 -0.9792
C -1.8006 -1.7242 2.1359
H -1.4198 2.1198 0.5876
H -5.8821 0.6228 -0.7057
C -2.6206 1.1793 -0.7899
S -2.7968 0.2806 -2.2422
H 1.6168 -0.6611 -1.2799
Cl 1.4147 3.8245 -1.8941
C -4.8328 0.6650 -0.9614
SMILES: O=C(Nc1ccns1)[C@H]1C[C@H](CSc2ccccc2)OC[C@H]1Cl

40
C16H17ClN2O2S2
H -0.8418 -0.3046 2.1557
N 1.0320 -2.2541 1.4528
H -0.9281 3.6823 -0.1891
C 0.6899 -4.6756 1.2021
S 1.2577 -3.5294 -0.9786
H -0.4894 1.2335 0.1186
C -0.1472 0.6504 -2.6251
H -3.5103 2.1009 -3.8640
H 0.5282 -6.6739 0.2686
C -0.3928 1.5894 3.0376
S 0.7999 3.0799 -1.7532
H 1.9978 1.3179 0.1906
C -2.5718 1.6939 -3.5147
H 0.4705 -4.8980 2.2345
C 0.0799 3.2792 -0.1034
H -3.0461 -0.3184 -4.0929
C 1.3039 -1.0412 0.8920
C 0.0368 1.9965 0.7034
H -1.8143 3.5958 -2.8525
H 0.7858 0.2482 -2.2577
H 0.8470 -2.3097 2.4430
C -1.0971 -0.1858 -3.2039
C -0.0148 0.1624 2.6884
Cl 0.1744 -0.7795 4.2055
C 1.2738 0.1442 1.8490
H 0.7008 4.0188 0.4043
O 1.5472 -0.9412 -0.2967
H -1.2611 1.6025 3.6923
O -0.7522 2.2963 1.8684
H 0.4415 2.0681 3.5611
H 1.9082 2.2094 1.7120
C -0.4127 2.0127 -2.4894
H 2.1195 0.0329 2.5311
C 1.4039 1.4693 1.0888
C 0.9782 -3.4262 0.7128
C -1.6244 2.5350 -2.9439
N 1.0042 -5.1556 -1.0510
H -0.8885 -1.2422 -3.3005
C 0.7205 -5.6172 0.1494
C -2.3090 0.3332 -3.6454
SMILES: O=C(Nc1ccns1)[C@H]1C[C@H](CSc2ccccc2)OC[C@@H]1Cl

40
C16H17ClN2O2S2
H 0.7478 1.7557 6.2793
C 2.1128 0.9194 4.8476
H 1.3949 0.0069 -0.9575
H 0.1801 1.8461 -5.2559
C 0.0177 -0.0915 5.4646
H -0.5886 1.6869 -0.4735
H -0.1972 -2.0909 0.6001
H 2.5115 -0.8302 1.1889
S 1.7327 -2.5121 2.7281
C 0.5113 -1.2524 0.5439
C -1.2002 1.6034 -6.9864
O 0.4198 1.1352 -3.0339
C -0.7006 1.3965 -5.6769
H -0.7388 2.2520 -7.7174
N -2.2997 0.9647 -7.3318
H -1.4176 -1.0588 -1.4682
N -1.4420 0.0194 -3.7189
O 0.0300 -0.1920 1.3547
C -1.2570 0.2263 0.9661
C -1.5226 0.5231 -5.0114
C -0.4971 0.3781 -2.7929
H 2.3016 -2.4236 0.4601
H 3.2897 -0.1620 3.4135
C 1.8419 -1.6874 1.1204
H 0.9812 -1.6098 -1.5311
C -1.2139 0.7968 -0.4412
H -1.9653 -0.6108 0.9969
Cl -2.8666 1.3098 -0.9001
C 2.3660 -0.1315 3.9753
C -0.6871 -0.2454 -1.4207
H -1.5781 0.9836 1.6769
H -2.2158 -0.5307 -3.3878
C 0.6472 -0.7853 -0.8984
H -0.4658 -1.9272 4.4495
S -2.8020 0.0509 -6.0562
H 2.8383 1.7137 4.9548
C 0.2568 -1.1333 4.5747
C 1.4291 -1.1525 3.8230
H -0.8931 -0.0826 6.0467
C 0.9388 0.9416 5.5950
SMILES: O=C(Nc1ccns1)[C@H]1C[C@@H](CSc2ccccc2)OC[C@@H]1Cl

30
C13H14O2S
H -3.8070 -0.2215 3.4057
H 4.3117 -0.8894 -1.4602
C 0.6832 -0.1465 -0.2980
C 2.2155 -0.9615 -1.9699
H 2.4027 -1.3915 -2.9453
H 2.3949 0.9473 2.4622
H 0.1299 -1.6731 -3.3020
C 1.5455 0.7163 1.8333
C -0.8103 0.6733 1.4168
O -2.4245 2.1629 2.7977
H 0.0892 1.4487 3.2226
H -1.5344 0.0837 -3.9030
H 3.9288 0.0985 0.7686
H -1.4909 -0.0733 -0.4401
C -0.7152 0.3040 -3.2204
H -2.0819 -0.4140 3.8271
H -1.0694 1.0295 -2.4898
C 0.2752 0.9857 2.2641
C 1.7818 0.1464 0.5555
C -0.2153 -0.9721 -2.5420
C -0.6249 0.1275 0.1732
C 3.3072 -0.6751 -1.1233
H -2.7694 -1.2994 2.4256
C 0.9189 -0.7068 -1.5901
H -1.0397 -1.4615 -2.0212
O -3.3308 0.9171 0.8398
C 3.0980 -0.1283 0.1143
C -2.8049 -0.3888 3.0166
S -2.4529 0.9922 1.9709
H 0.0888 0.7695 -3.7889
SMILES: CCc1cccc2ccc(S(C)(=O)=O)cc12